# Enthalpies of isomers (calculated, gas phase, 298.15 K)

## C10H17NOS (±0.2 kcal/mol)

{"isomer": "NC(=O)[C@]12CCCCCS[C@@H]1CC2", "relative_enthalpy_kcal_per_mol": 0.7}
{"isomer": "NC(=O)[C@]12CCCCCS[C@H]1CC2", "relative_enthalpy_kcal_per_mol": 0.0}

## C10H14O4 (±0.6 kcal/mol)

{"isomer": "COC(=O)[C@H]1CCC=C[C@H]1OC(C)=O", "relative_enthalpy_kcal_per_mol": 16.2}
{"isomer": "COC(=O)[C@H]1C=CCC[C@@H]1CC(=O)O", "relative_enthalpy_kcal_per_mol": 10.6}
{"isomer": "COC(=O)[C@H]1CCC=C[C@@H]1CC(=O)O", "relative_enthalpy_kcal_per_mol": 9.9}
{"isomer": "CC(=O)O[C@H]1C=CCC[C@H]1CC(=O)O", "relative_enthalpy_kcal_per_mol": 5.3}
{"isomer": "C=C[C@H]1CC[C@H](C(=O)O)[C@@H](C(=O)O)C1", "relative_enthalpy_kcal_per_mol": 0.2}
{"isomer": "O=C(O)C[C@H]1CCC=C[C@@H]1CC(=O)O", "relative_enthalpy_kcal_per_mol": 0.0}

## C12H16N6 (±0.3 kcal/mol)

{"isomer": "CCc1ccc(/C(=N/c2nccnn2)N(C)C)[nH]1", "relative_enthalpy_kcal_per_mol": 3.1}
{"isomer": "CCc1ccc(/C(=N\\c2nccnn2)N(C)C)[nH]1", "relative_enthalpy_kcal_per_mol": 0.0}

## C8H11BrO (±0.2 kcal/mol)

{"isomer": "C=CC/C=C\\O[C@H](Br)C=C", "relative_enthalpy_kcal_per_mol": 0.4}
{"isomer": "C=CC/C=C/O[C@H](Br)C=C", "relative_enthalpy_kcal_per_mol": 0.0}